# Bond dissociation enthalpy by substituent, computed (gas phase, 298.15 K, ±1.9 kJ/mol)

substituent: molecule | product | bond dissociation enthalpy (kJ/mol)
4-fluorophenyl: C=CCC(CC=O)c1ccc(F)cc1 | C=CC[CH]c1ccc(F)cc1 + [CH2]C=O | 294
dihydroxyboryl: C=CCC(CC=O)B(O)O | C=CC[CH]B(O)O + [CH2]C=O | 322
cyclobutyl: C=CCC(CC=O)C1CCC1 | C=CC[CH]C1CCC1 + [CH2]C=O | 342
methyl: C=CCC(C)CC=O | C=CC[CH]C + [CH2]C=O | 342
allyl: C=CCC(CC=C)CC=O | C=CC[CH]CC=C + [CH2]C=O | 343
H: C=CCCCC=O | [CH2]CC=C + [CH2]C=O | 348